**Bond dissociation enthalpies of Nc1ncncn1 (calculated, isolated molecules, 298.15 K, ±0.019 eV)**

bond	radicals formed	bond dissociation enthalpy (eV)
C-H	Nc1n[c]ncn1 + [H] (hydrogen atom)	4.670
N-H	[NH]c1ncncn1 + [H] (hydrogen atom)	4.768
C-N	[NH2] (amino radical) + [c]1ncncn1	4.950